Conformers of CP(C)[C@@H]1CC[C@@H]2CCNC[C@@]23CCC[C@H]13 (computed, gas phase, atoms numbered as in the SMILES, hydrogens last, ±0.004 eV)

conformer,shape,ΔE (eV)
1,C1-P2-C4-C5 -52°; P2 on C4 axial; C8 on C7 equatorial; C11 on C12 axial; C13 on C12 equatorial; C15 on C16 equatorial; C6 on C7 axial; C13 on C12 axial; C16 on C12 equatorial,0.000
2,C1-P2-C4-C5 -52°; P2 on C4 axial; C8 on C7 equatorial; C11 on C12 axial; C13 on C12 equatorial; C15 on C16 equatorial; C6 on C7 axial; C13 on C12 axial; C16 on C12 equatorial,0.034
3,C1-P2-C4-C5 15°; P2 on C4 axial; C8 on C7 equatorial; C11 on C12 axial; C13 on C12 equatorial; C15 on C16 equatorial; C6 on C7 axial; C13 on C12 axial; C16 on C12 equatorial,0.083
4,C1-P2-C4-C5 -154°,0.220
5,C1-P2-C4-C5 -54°,0.274